Enthalpies of isomers of C10H12BrF2N4OP (calculated, gas phase, 298.15 K, machine-learned potential, ±1.2 kJ/mol)

isomer: relative enthalpy (kJ/mol)
- CP(C)[C@H]1c2ncnc(Br)c2N[C@]1(/C=N/O)C(F)F: 0
- CP(C)[C@H]1c2ncnc(Br)c2N[C@@]1(/C=N/O)C(F)F: 1
- CP(C)[C@H]1c2ncnc(Br)c2N[C@]1(/C=N\O)C(F)F: 7
- CP(C)[C@H]1c2ncnc(Br)c2N[C@@]1(/C=N\O)C(F)F: 14